## Tautomeric equilibria (computed, isolated molecules, 298.15 K, ±0.4 kcal/mol)

{"tautomer_a": "C=CC(=CO)C1CC1", "tautomer_b": "C=CC(C=O)C1CC1", "delta_h_a_to_b_kcal_per_mol": -0.7, "delta_g_a_to_b_kcal_per_mol": -2.0}